Bond dissociation enthalpies, calculated (gas phase, 298.15 K, from a machine-learned potential, ±0.02 eV):

C=CCCCP(=O)(OC)OC

bond  radicals formed                               bond dissociation enthalpy (eV)
C-C   [CH2]C=C (allyl radical) + [CH2]CP(=O)(OC)OC  3.228
C-H   C=C[CH]CCP(=O)(OC)OC + [H] (hydrogen atom)    3.749
C-O   C=CCCCP([O])(=O)OC + [CH3] (methyl radical)   3.873
C-C   [CH2]CC=C + [CH2]P(=O)(OC)OC                  3.917
C-P   [CH2]CCC=C + CO[P](=O)OC                      3.996
C-H   [CH2]OP(=O)(CCCC=C)OC + [H] (hydrogen atom)   4.266
C-H   C=CC[CH]CP(=O)(OC)OC + [H] (hydrogen atom)    4.266
C-H   C=CCC[CH]P(=O)(OC)OC + [H] (hydrogen atom)    4.292
C-C   [CH]=C (vinyl radical) + [CH2]CCP(=O)(OC)OC   4.375
C-H   C=[C]CCCP(=O)(OC)OC + [H] (hydrogen atom)     4.642
O-P   C=CCCC[P](=O)OC + C[O] (methoxy radical)      4.736
C-H   [CH]=CCCCP(=O)(OC)OC + [H] (hydrogen atom)    4.818

C=CCCCP(C)C

bond  radicals formed                         bond dissociation enthalpy (eV)
C-P   [CH2]CCC=C + C[P]C                      3.156
C-C   [CH2]C=C (allyl radical) + [CH2]CP(C)C  3.171
C-P   C=CCCC[P]C + [CH3] (methyl radical)     3.226
C-C   [CH2]CC=C + [CH2]P(C)C                  3.649
C-H   C=C[CH]CCP(C)C + [H] (hydrogen atom)    3.704
C-H   C=CCC[CH]P(C)C + [H] (hydrogen atom)    4.143
C-H   C=CC[CH]CP(C)C + [H] (hydrogen atom)    4.218
C-H   [CH2]P(C)CCCC=C + [H] (hydrogen atom)   4.225
C-C   [CH]=C (vinyl radical) + [CH2]CCP(C)C   4.356
C-H   C=[C]CCCP(C)C + [H] (hydrogen atom)     4.671
C-H   [CH]=CCCCP(C)C + [H] (hydrogen atom)    4.822